Isomers (calculated, isolated molecules, 298.15 K)

C11H16N4O2S (±0.012 eV)

isomer: enthalpy above the lowest of these (eV)
- O=[N+]([O-])[C@]1(Nc2cnc[nH]2)CS[C@@H]2CCCC[C@@H]21: 0.214
- O=[N+]([O-])[C@]1(Nc2cnc[nH]2)CS[C@H]2CCCC[C@H]21: 0.120
- O=[N+]([O-])[C@]1(Nc2cnc[nH]2)CS[C@H]2CCCC[C@@H]21: 0.049
- O=[N+]([O-])[C@]1(Nc2cnc[nH]2)CS[C@@H]2CCCC[C@H]21: 0.000

C8H14FNO (±0.009 eV)

- C=C(CF)CO/C=C\N(C)C: 0.002
- C=C(CF)CO/C=C/N(C)C: 0.000

C11H13ClO4 (±0.03 eV)

- CC(=O)[C@]12O[C@](Cl)(/C=C/C(=O)O)C[C@H]1[C@@H]2C: 0.751
- COC(=O)COCOCc1ccc(Cl)cc1: 0.598
- O=C(O)CCOCOCc1ccc(Cl)cc1: 0.000

C4H6F3NOS (±0.02 eV)

- C[S@](=O)[C@@H]1C[N@@]1C(F)(F)F: 2.352
- C[S@](=O)[N@]1C[C@H]1C(F)(F)F: 2.136
- CS[C@H]1N[C@@H]1OC(F)(F)F: 1.747
- CSC/N=C/OC(F)(F)F: 1.149
- FC(F)(F)[C@]1(S)NCCO1: 1.058
- C/N=C(\S)COC(F)(F)F: 1.022
- N[C@H](OC(F)(F)F)[C@H]1CS1: 0.828
- FC(F)(F)O[C@H]1NCCS1: 0.656
- O=CN(CS)CC(F)(F)F: 0.395
- NCC(=O)SCC(F)(F)F: 0.376
- NCSC(=O)CC(F)(F)F: 0.335
- O=C(CC(F)(F)F)NCS: 0.000